**Calculated reaction enthalpies from bond strengths (isolated molecules, 298.15 K, bond dissociation enthalpies in kcal/mol, ±0.5 kcal/mol)**

C1CSCCSC1 + hydrogen chloride (Cl) → ClC1CSCCCS1 + hydrogen ([H][H]): ΔH 15.8 kcal/mol
  broken: C-H in C1CSCCSC1 92.6, Cl-H in hydrogen chloride (Cl) 103.0
  formed: C-Cl in ClC1CSCCCS1 75.7, H-H in hydrogen ([H][H]) 104.1

C#CCC(=O)C(=O)CC#CC + hydrogen fluoride (F) → CC#CCF + C#CCC(=O)C=O: ΔH 20.9 kcal/mol
  broken: C-C in C#CCC(=O)C(=O)CC#CC 70.2, F-H in hydrogen fluoride (F) 136.3
  formed: C-F in CC#CCF 98.0, C-H in C#CCC(=O)C=O 87.6